# Heats of reaction (computed, isolated molecules, 298.15 K, machine-learned potential, ±3 kJ/mol)

reaction,ΔH (kJ/mol)
Cc1ccc(C2COC2=O)cc1 + O[N+](=O)[O-] -> Cc1ccc(C2COC2=O)c([N+](=O)[O-])c1 + O,-123
Cc1ccc(C2COC2=O)cc1 + O[N+](=O)[O-] -> Cc1ccc(C2COC2=O)cc1[N+](=O)[O-] + O,-118
Cc1ccc(C2COC2=O)cc1 + ClCl -> Cc1ccc(C2(Cl)COC2=O)cc1 + Cl,-111
Cc1ccc(C2COC2=O)cc1 + ClCl -> Cc1ccc(C2COC2=O)cc1Cl + Cl,-125
N#CCC1COC1=O + C -> C#N + CCC1COC1=O,30
N#CCC1COC1=O + C -> CC#N + CC1COC1=O,-3
N#CCC1COC1=O + ClCl -> N#CCC1C(=O)OC1Cl + Cl,-121
N#CCC1COC1=O + O -> NC(=O)CC1COC1=O,-85
N#Cc1ccc(C2COC2=O)cc1 + C -> C#N + Cc1ccc(C2COC2=O)cc1,33
N#Cc1ccc(C2COC2=O)cc1 + O[N+](=O)[O-] -> N#Cc1ccc(C2COC2=O)c([N+](=O)[O-])c1 + O,-111
N#Cc1ccc(C2COC2=O)cc1 + ClCl -> N#Cc1ccc(C2COC2=O)cc1Cl + Cl,-113
N#Cc1ccc(C2COC2=O)cc1 + O[N+](=O)[O-] -> N#Cc1ccc(C2COC2=O)cc1[N+](=O)[O-] + O,-96
NC(=O)C1COC1=O + C -> CC1COC1=O + NC=O,35
NC(=O)C1COC1=O + O -> N + O=C(O)C1COC1=O,19
NC(=O)C1COC1=O + ClCl -> NC(=O)C1C(=O)OC1Cl + Cl,-120
NC(=O)C1COC1=O + ClCl -> NC(=O)C1(Cl)COC1=O + Cl,-99
O=C(O)C1COC1=O + CN -> CNC(=O)C1COC1=O + O,-44
O=C(O)C1COC1=O + C -> CC1COC1=O + O=CO,23
O=C(O)C1COC1=O + ClCl -> O=C(O)C1(Cl)COC1=O + Cl,-93
O=C(O)C1COC1=O -> O=C1CCO1 + O=C=O,-38
O=C(O)CC1COC1=O + C -> CCC1COC1=O + O=CO,39
O=C(O)CC1COC1=O + CO -> COC(=O)CC1COC1=O + O,-22
O=C(O)CC1COC1=O + C -> CC(=O)O + CC1COC1=O,9
O=C(O)CC1COC1=O -> CC1COC1=O + O=C=O,-29
O=C1OCC1C1CCC1 + ClCl -> O=C1OCC1C1CCC1Cl + Cl,-136
O=C1OCC1C1CCC1 + ClCl -> O=C1OC(Cl)C1C1CCC1 + Cl,-127
O=C1OCC1C1CCC1 + [H][H] -> CCCCC1COC1=O,-140
O=C1OCC1C1CCC1 + [H][H] -> CCC(C)C1COC1=O,-147
O=C1OCC1C1CO1 + ClCl -> O=C1OCC1C1OC1Cl + Cl,-126
O=C1OCC1C1CO1 + O -> O=C1OCC1C(O)CO,-108
O=C1OCC1C1CO1 + ClCl -> O=C1OCC1C1(Cl)CO1 + Cl,-130